## Acidities, computed (isolated molecules, 298.15 K, ±0.03 eV)

### NCc1cc(-c2ccccc2)ccc1C(F)(F)F

ion formed: atom | deprotonation enthalpy (eV)
- [NH-]Cc1cc(-c2ccccc2)ccc1C(F)(F)F: N | 16.624

### NCc1cc(CO)ccc1Cc1ccccc1

- NCc1cc(C[O-])ccc1Cc1ccccc1: O | 15.911
- [NH-]Cc1cc(CO)ccc1Cc1ccccc1: N | 16.601